## Bond lengths and angles of CSc1cccc(/C=C/CC(C)C)c1, computed (gas phase, atoms numbered as in the SMILES, hydrogens last)

bond: length (Å)
C1-S2: 1.794
S2-C3: 1.759
C3:C4: 1.402
C4:C5: 1.384
C5:C6: 1.392
C6:C7: 1.394
C7-C8: 1.468
C8=C9: 1.338
C9-C10: 1.494
C10-C11: 1.533
C11-C12: 1.523
C11-C13: 1.523
C7:C14: 1.402
C14:C3: 1.389
C1-H15: 1.088
C1-H16: 1.088
C1-H17: 1.087
C4-H18: 1.082
C5-H19: 1.081
C6-H20: 1.082
C8-H21: 1.086
C9-H22: 1.086
C10-H23: 1.094
C10-H24: 1.094
C11-H25: 1.095
C12-H26: 1.090
C12-H27: 1.090
C12-H28: 1.092
C13-H29: 1.090
C13-H30: 1.089
C13-H31: 1.092
C14-H32: 1.079

angle: value (degrees)
C1-S2-C3: 102.8
S2-C3-C4: 116.1
S2-C3-C14: 124.2
C4-C3-C14: 119.7
C3-C4-C5: 119.8
C4-C5-C6: 120.4
C5-C6-C7: 120.5
C6-C7-C8: 119.0
C6-C7-C14: 118.9
C8-C7-C14: 122.1
C7-C8-C9: 126.6
C8-C9-C10: 124.3
C9-C10-C11: 113.6
C10-C11-C12: 110.0